Distorted molecules, computed positions (Å), displacements from the relaxed shape (Å), forces (eV/Å, ±0.009) and work on the way back, half of force times distance (eV). Atoms in the order of the SMILES, hydrogens last

# CC(=O)C[C@@H](O)COO

{"atoms": ["C", "C", "O", "C", "C", "O", "C", "O", "O", "H", "H", "H", "H", "H", "H", "H", "H", "H", "H"],
 "positions": [[-1.21, -0.63, -2.42], [-0.94, -0.55, -0.91], [-1.83, -0.26, -0.13], [0.49, -0.72, -0.26], [0.83, -0.35, 1.0], [1.97, -0.97, 1.33], [1.0, 1.29, 1.14], [-0.06, 1.95, 0.58], [-1.09, 1.74, 1.35], [-0.78, -1.65, -2.7], [-1.01, 0.34, -2.56], [-2.32, -0.38, -2.4], [0.75, -1.91, -0.51], [1.11, -0.3, -1.12], [0.0, -0.69, 1.6], [2.18, -0.72, 2.23], [1.9, 1.42, 0.31], [1.44, 1.67, 2.04], [-1.61, 1.07, 1.07]],
 "displacements": [[0.1, -0.01, -0.15], [0.08, 0.0, -0.11], [0.07, 0.07, -0.14], [0.08, 0.08, 0.13], [0.05, -0.04, 0.0], [-0.02, 0.01, -0.02], [-0.03, 0.1, 0.12], [0.0, 0.01, 0.06], [0.02, -0.12, -0.17], [0.02, -0.19, 0.02], [-0.1, 0.05, 0.18], [0.06, 0.29, 0.04], [0.19, -0.03, -0.09], [0.02, 0.08, 0.02], [0.02, -0.12, -0.09], [0.01, 0.09, -0.05], [0.05, -0.01, -0.03], [0.16, 0.14, 0.02], [0.02, -0.05, -0.09]],
 "forces": [[-2.16, -3.67, 3.8], [0.67, 0.01, 2.8], [-0.73, -0.17, -0.37], [-0.87, -4.08, -10.98], [-1.37, 4.05, 4.77], [2.61, -0.93, 1.25], [3.6, -2.69, -3.98], [3.19, 0.81, -3.27], [-2.11, 4.2, 6.26], [-0.64, 2.24, -0.94], [2.79, 3.47, -2.54], [0.75, -1.9, -0.45], [-0.7, 2.72, 1.07], [-0.1, -0.1, 1.35], [-0.34, 0.18, 0.91], [0.25, -0.21, 0.01], [-2.1, -0.03, 1.91], [-0.61, 0.01, 0.83], [-2.11, -3.9, -2.43]],
 "work": [[0.37], [0.13], [0.01], [0.91], [0.12], [0.04], [0.43], [0.09], [0.81], [0.23], [0.28], [0.26], [0.16], [-0.01], [0.06], [0.01], [0.08], [0.04], [-0.19]]}

Sum of the work: 3.82 eV. Energy above the relaxed shape: 3.81 eV

# C=C[C@@H](OC)O/C=C/Oc1ccccc1

{"atoms": ["C", "C", "C", "O", "C", "O", "C", "C", "O", "C", "C", "C", "C", "C", "C", "H", "H", "H", "H", "H", "H", "H", "H", "H", "H", "H", "H", "H", "H"],
 "positions": [[2.33, -1.32, -1.25], [2.67, -0.53, -0.2], [2.72, 1.01, -0.27], [2.1, 1.48, -1.38], [2.25, 2.87, -1.6], [2.3, 1.54, 0.95], [0.93, 1.37, 1.4], [-0.02, 0.95, 0.58], [-1.3, 0.8, 1.1], [-2.01, -0.31, 0.92], [-1.5, -1.5, 0.38], [-2.3, -2.55, 0.01], [-3.6, -2.47, 0.29], [-4.22, -1.35, 0.78], [-3.37, -0.31, 1.11], [2.24, -2.37, -1.18], [1.97, -0.84, -2.15], [2.83, -0.94, 0.79], [3.82, 1.28, -0.23], [1.8, 3.15, -2.45], [3.32, 3.12, -1.5], [1.74, 3.42, -0.75], [0.83, 1.59, 2.4], [0.0, 0.73, -0.5], [-0.4, -1.53, 0.12], [-1.81, -3.44, -0.33], [-4.21, -3.42, 0.1], [-5.28, -1.28, 1.18], [-3.8, 0.69, 1.54]],
 "displacements": [[0.05, -0.05, -0.03], [0.04, -0.02, -0.01], [-0.01, 0.02, -0.04], [0.01, 0.01, -0.01], [0.01, 0.0, -0.07], [0.05, -0.04, -0.02], [-0.03, 0.04, 0.05], [0.03, 0.03, 0.0], [0.0, -0.03, -0.05], [0.01, -0.01, 0.07], [-0.05, -0.05, 0.07], [-0.03, 0.0, -0.04], [0.03, 0.04, -0.05], [-0.04, 0.01, -0.11], [0.01, -0.06, -0.04], [-0.02, -0.03, -0.05], [-0.03, -0.02, 0.02], [-0.08, 0.0, 0.03], [0.04, -0.02, 0.01], [0.0, 0.03, 0.04], [0.02, -0.03, 0.03], [0.01, 0.0, -0.01], [0.03, 0.04, 0.01], [-0.02, 0.03, -0.02], [-0.01, -0.04, 0.02], [0.02, 0.0, 0.04], [0.04, -0.05, -0.03], [-0.05, 0.04, 0.06], [-0.01, 0.04, -0.03]],
 "forces": [[-0.2, 1.58, 0.89], [-0.84, -0.06, -1.22], [1.71, -1.48, 0.91], [-0.5, -0.16, -0.77], [1.38, 0.01, 4.85], [-2.14, 0.72, 1.32], [3.25, -0.42, -3.27], [-1.98, -1.11, -1.03], [0.35, 1.6, 1.11], [-0.01, -2.5, -1.82], [2.95, 1.72, -0.46], [2.41, -0.21, 0.37], [-4.38, -3.63, -0.85], [-0.82, 0.74, 1.9], [-1.62, 4.14, 1.58], [0.13, -0.64, 0.16], [0.31, -0.07, -0.2], [0.34, 0.05, -0.04], [-1.04, 0.01, -0.36], [-1.14, 0.6, -3.08], [-0.37, 0.08, -0.56], [0.41, -0.47, -0.76], [-0.3, 0.39, 1.98], [0.66, 0.24, 0.92], [-1.14, -0.09, 0.42], [-0.29, -0.12, -0.25], [0.65, 1.56, 0.28], [1.51, -0.39, -1.15], [0.72, -2.12, -0.86]],
 "work": [[0.06], [0.01], [0.04], [0.0], [0.16], [0.08], [0.14], [0.05], [0.05], [0.05], [0.13], [0.04], [0.12], [0.08], [0.16], [0.0], [0.01], [0.01], [0.02], [0.05], [0.01], [-0.01], [-0.01], [0.01], [-0.01], [0.01], [0.03], [0.08], [0.03]]}

Sum of the work: 1.42 eV. Energy above the relaxed shape: 1.44 eV